Calculated heats of reaction (isolated molecules, 298.15 K, machine-learned potential, ±0.8 kcal/mol)

{"reaction": "C#CC(C)=C[N+](=O)[O-] + C=CC=C (1,3-butadiene) = C#CC1(C)CC=CCC1[N+](=O)[O-]", "reaction_enthalpy_kcal_per_mol": -41.3}
{"reaction": "C#CC(C)=C[N+](=O)[O-] + O (water) = C#CC(C)(O)C[N+](=O)[O-]", "reaction_enthalpy_kcal_per_mol": -11.5}
{"reaction": "C#CC(C)=C[N+](=O)[O-] + O (water) = C#CC(C)C(O)[N+](=O)[O-]", "reaction_enthalpy_kcal_per_mol": -14.0}
{"reaction": "C#CC(C)=C[N+](=O)[O-] + Br (hydrogen bromide) = C#CC(C)C(Br)[N+](=O)[O-]", "reaction_enthalpy_kcal_per_mol": -11.1}
{"reaction": "C#CC(C)=C[N+](=O)[O-] + 3 [H][H] (hydrogen) = C#CC(C)=CN + 2 O (water)", "reaction_enthalpy_kcal_per_mol": -115.3}
{"reaction": "C#CC(C)=C[N+](=O)[O-] + BrBr (bromine) = C#CC(C)(Br)C(Br)[N+](=O)[O-]", "reaction_enthalpy_kcal_per_mol": -17.6}
{"reaction": "C#CC(C)=C[N+](=O)[O-] + [H][H] (hydrogen) = C=CC(C)=C[N+](=O)[O-]", "reaction_enthalpy_kcal_per_mol": -43.6}
{"reaction": "C#CC(C)=C[N+](=O)[O-] + Cl (hydrogen chloride) = C#CC(C)C(Cl)[N+](=O)[O-]", "reaction_enthalpy_kcal_per_mol": -9.5}
{"reaction": "COS(=O)(=O)c1cccc(CN)c1 + ClCl (chlorine) = COS(=O)(=O)c1cc(Cl)cc(CN)c1 + Cl (hydrogen chloride)", "reaction_enthalpy_kcal_per_mol": -27.1}
{"reaction": "COS(=O)(=O)c1cccc(CN)c1 + O[N+](=O)[O-] (nitric acid) = COS(=O)(=O)c1cc(CN)cc([N+](=O)[O-])c1 + O (water)", "reaction_enthalpy_kcal_per_mol": -26.7}
{"reaction": "COS(=O)(=O)c1cccc(CN)c1 + C (methane) = CN (methylamine) + COS(=O)(=O)c1cccc(C)c1", "reaction_enthalpy_kcal_per_mol": 4.2}
{"reaction": "COS(=O)(=O)c1cccc(CN)c1 + O (water) = CO (methanol) + NCc1cccc(S(=O)(=O)O)c1", "reaction_enthalpy_kcal_per_mol": 5.5}
{"reaction": "COS(=O)(=O)c1cccc(CN)c1 + ClCl (chlorine) = NCc1cccc(S(=O)(=O)OCCl)c1 + Cl (hydrogen chloride)", "reaction_enthalpy_kcal_per_mol": -25.8}
{"reaction": "COS(=O)(=O)c1cccc(CN)c1 + O[N+](=O)[O-] (nitric acid) = COS(=O)(=O)c1ccc([N+](=O)[O-])c(CN)c1 + O (water)", "reaction_enthalpy_kcal_per_mol": -25.4}
{"reaction": "COS(=O)(=O)c1cccc(CN)c1 + ClCl (chlorine) = COS(=O)(=O)c1cccc(C(N)Cl)c1 + Cl (hydrogen chloride)", "reaction_enthalpy_kcal_per_mol": -32.1}
{"reaction": "COS(=O)(=O)c1cccc(CN)c1 + ClCl (chlorine) = COS(=O)(=O)c1cc(CN)ccc1Cl + Cl (hydrogen chloride)", "reaction_enthalpy_kcal_per_mol": -24.7}
{"reaction": "CC(=O)C1CCCCC1P(C)C + CN (methylamine) = CN=C(C)C1CCCCC1P(C)C + O (water)", "reaction_enthalpy_kcal_per_mol": 0.4}
{"reaction": "CC(=O)C1CCCCC1P(C)C + C#N (hydrogen cyanide) = CP(C)C1CCCCC1C(C)(O)C#N", "reaction_enthalpy_kcal_per_mol": -11.5}
{"reaction": "CC(=O)C1CCCCC1P(C)C + O (water) = CP(C)C1CCCCC1C(C)(O)O", "reaction_enthalpy_kcal_per_mol": -4.2}
{"reaction": "CC(=O)C1CCCCC1P(C)C + C (methane) = CC (ethane) + CP(C)C1CCCCC1C=O", "reaction_enthalpy_kcal_per_mol": 10.2}
{"reaction": "CC(=O)C1CCCCC1P(C)C + [H][H] (hydrogen) = CC(O)C1CCCCC1P(C)C", "reaction_enthalpy_kcal_per_mol": -13.3}
{"reaction": "CC(=O)C1CCCCC1P(C)C + NO (hydroxylamine) = CC(=NO)C1CCCCC1P(C)C + O (water)", "reaction_enthalpy_kcal_per_mol": -11.2}
{"reaction": "CC(=O)C1CCCCC1P(C)C + ClCl (chlorine) = CC(=O)C1(Cl)CCCCC1P(C)C + Cl (hydrogen chloride)", "reaction_enthalpy_kcal_per_mol": -31.7}
{"reaction": "CC(=O)C1CCCCC1P(C)C + CO (methanol) = COC(C)(O)C1CCCCC1P(C)C", "reaction_enthalpy_kcal_per_mol": -6.1}